Calculated positions (Å) and forces (eV/Å, ±0.009), a distorted molecule. Atoms in the order of the SMILES, hydrogens last

C[Si](C)(C)[C@@H]1CNC1=O

Energy above the relaxed shape: 6.669 eV

{"atoms": ["C", "Si", "C", "C", "C", "C", "N", "C", "O", "H", "H", "H", "H", "H", "H", "H", "H", "H", "H", "H", "H", "H"],
 "positions": [[1.393, -0.632, -1.068], [-0.413, -0.137, -0.809], [-1.554, -1.502, -1.112], [-0.663, 1.476, -1.653], [-0.387, 0.31, 1.209], [0.827, 1.274, 1.649], [1.09, -0.012, 2.564], [0.091, -0.896, 2.007], [-0.068, -1.887, 2.235], [2.136, -0.114, -0.767], [1.516, -1.662, -0.498], [1.578, -0.97, -2.263], [-1.44, -2.403, -0.479], [-1.468, -1.558, -2.15], [-2.617, -0.967, -1.038], [0.085, 2.296, -1.426], [-1.65, 1.988, -1.486], [-0.648, 1.36, -2.806], [-1.493, 0.594, 1.266], [1.389, 1.593, 1.058], [0.393, 2.0, 2.368], [1.812, -0.261, 2.927]],
 "forces": [[-4.813, -7.256, -4.224], [2.8, 1.312, 3.539], [-2.785, 1.685, 1.322], [-0.972, 1.864, -2.268], [-2.242, 0.206, -4.496], [-12.065, -8.152, 12.294], [-9.392, 4.874, -6.268], [5.607, 26.333, -3.97], [-4.806, -24.427, 4.709], [4.849, 4.111, 1.894], [-0.296, 1.733, -1.082], [-0.36, 0.986, 3.075], [-0.197, 0.601, -0.767], [0.139, -1.347, -1.91], [1.865, -1.469, 0.35], [-0.5, -1.268, -0.06], [0.686, -0.685, 0.095], [0.164, 0.083, 1.646], [1.463, 0.06, 0.625], [9.011, 4.227, -9.089], [0.702, 0.029, -0.794], [11.139, -3.501, 5.376]]}